## Conformers of NS(=O)(=O)[C@@H]1C[C@@H]2CCCC[C@@H]2C[C@H]1CCO (computed, gas phase, atoms numbered as in the SMILES, hydrogens last, ±0.1 kcal/mol)

| conformer | shape | relative energy (kcal/mol) |
| --- | --- | --- |
| 1 | H18-N1-S2-O3 105°; N1-S2-C5-C6 74°; C13-C14-C15-C16 -111°; C14-C15-C16-O17 -60°; C15-C16-O17-H40 -49°; hydrogen bond N1-H···O17 2.26 Å; hydrogen bond O17-H···O3 2.03 Å | 0.00 |
| 2 | H18-N1-S2-O3 -3°; N1-S2-C5-C6 -58°; C13-C14-C15-C16 -157°; C14-C15-C16-O17 -65°; C15-C16-O17-H40 83°; hydrogen bond O17-H···O3 1.96 Å | 1.26 |
| 3 | H18-N1-S2-O3 5°; N1-S2-C5-C6 -69°; C13-C14-C15-C16 -92°; C14-C15-C16-O17 -60°; C15-C16-O17-H40 -34°; hydrogen bond O17-H···O4 2.27 Å | 1.42 |
| 4 | H18-N1-S2-O3 161°; N1-S2-C5-C6 -178°; C13-C14-C15-C16 -92°; C14-C15-C16-O17 -68°; C15-C16-O17-H40 171°; hydrogen bond N1-H···O17 2.16 Å | 1.56 |
| 5 | H18-N1-S2-O3 -125°; N1-S2-C5-C6 -171°; C13-C14-C15-C16 -155°; C14-C15-C16-O17 -64°; C15-C16-O17-H40 77° | 2.63 |